Electron affinities of radicals (computed, isolated molecules, 298.15 K, ±0.02 eV)

radical,anion,electron affinity (eV)
[CH2]C(=O)N1CCOC(C(C)C)C1,[CH2-]C(=O)N1CCOC(C(C)C)C1,1.788
[CH2]C(=O)N1CCOC(C(N)=O)C1,[CH2-]C(=O)N1CCOC(C(N)=O)C1,1.876
CC(=O)N1CCO[C](C(N)=O)C1,CC(=O)N1CCO[C-](C(N)=O)C1,1.670
CC(=O)N1CCOC(C([NH])=O)C1,CC(=O)N1CCOC(C([NH-])=O)C1,3.425